Conformers, calculated (isolated molecules, atoms numbered as in the SMILES, hydrogens last, machine-learned potential, ±0.4 kJ/mol):

N=C(CC(=O)O)c1ccco1

conformer  shape                                                                                                   relative energy (kJ/mol)
1          N1-C2-C3-C4 -1°; C2-C3-C4-O5 -179°; C3-C4-O6-H15 -1°; N1-C2-C7-C8 180°; hydrogen bond O6-H···N1 1.71 Å  0.00
2          N1-C2-C3-C4 120°; C2-C3-C4-O5 121°; C3-C4-O6-H15 180°; N1-C2-C7-C8 178°                                 8.04
3          N1-C2-C3-C4 0°; C2-C3-C4-O5 -180°; C3-C4-O6-H15 0°; N1-C2-C7-C8 0°; hydrogen bond O6-H···N1 1.71 Å      8.51
4          N1-C2-C3-C4 -107°; C2-C3-C4-O5 4°; C3-C4-O6-H15 -178°; N1-C2-C7-C8 -177°                                10.32
5          N1-C2-C3-C4 113°; C2-C3-C4-O5 -7°; C3-C4-O6-H15 179°; N1-C2-C7-C8 -8°                                   13.83

18
N=C(CC(=O)O)c1ccco1 conformer 1, 0.00 kJ/mol
N 1.62 -0.83 -0.75
C 0.68 -0.30 -0.06
C 0.83 -0.08 1.42
C 2.11 -0.50 2.13
O 2.21 -0.33 3.31
O 3.09 -1.04 1.41
C -0.59 0.13 -0.64
C -1.71 0.70 -0.10
C -2.62 0.88 -1.19
C -1.99 0.41 -2.29
O -0.76 -0.05 -1.98
H 1.37 -0.91 -1.73
H 0.01 -0.58 1.94
H 0.70 0.99 1.63
H 2.79 -1.09 0.46
H -1.86 0.96 0.93
H -3.61 1.31 -1.15
H -2.27 0.34 -3.32

18
N=C(CC(=O)O)c1ccco1 conformer 2, 8.04 kJ/mol
N 1.60 1.38 1.27
C 1.04 0.49 0.54
C 1.57 -0.92 0.59
C 0.53 -1.92 1.05
O 0.15 -2.87 0.42
O 0.08 -1.63 2.28
C -0.07 0.73 -0.37
C -0.75 -0.07 -1.23
C -1.74 0.75 -1.86
C -1.58 1.99 -1.33
O -0.57 2.00 -0.42
H 1.14 2.28 1.12
H 2.40 -0.93 1.29
H 1.91 -1.24 -0.39
H -0.57 -2.31 2.50
H -0.58 -1.12 -1.39
H -2.46 0.46 -2.60
H -2.08 2.93 -1.48

18
N=C(CC(=O)O)c1ccco1 conformer 3, 8.51 kJ/mol
N -1.58 -1.11 0.21
C -0.44 -0.54 0.22
C 0.70 -1.11 1.03
C 0.49 -2.38 1.85
O 1.41 -2.82 2.49
O -0.70 -2.97 1.83
C -0.15 0.68 -0.53
C -0.89 1.46 -1.36
C -0.04 2.52 -1.79
C 1.16 2.30 -1.19
O 1.11 1.19 -0.42
H -2.26 -0.62 -0.38
H 1.06 -0.35 1.72
H 1.54 -1.30 0.37
H -1.30 -2.44 1.24
H -1.92 1.31 -1.63
H -0.29 3.33 -2.45
H 2.10 2.82 -1.21

18
N=C(CC(=O)O)c1ccco1 conformer 4, 10.32 kJ/mol
N -0.00 -2.36 0.66
C -0.26 -1.19 0.24
C -1.06 -1.04 -1.02
C -0.23 -0.59 -2.20
O 0.96 -0.44 -2.20
O -1.00 -0.40 -3.29
C 0.17 0.05 0.89
C -0.05 1.36 0.62
C 0.64 2.10 1.63
C 1.21 1.18 2.44
O 0.94 -0.08 2.01
H 0.55 -2.31 1.52
H -1.88 -0.32 -0.90
H -1.50 -2.00 -1.27
H -0.40 -0.14 -4.00
H -0.61 1.76 -0.21
H 0.69 3.17 1.74
H 1.82 1.25 3.32

N=C(CC(F)(F)F)OC(F)(F)F

conformer  shape                                                                   relative energy (kJ/mol)
1          N1-C2-C3-C4 -84°; C2-C3-C4-F5 -178°; N1-C2-O8-C9 3°; C2-O8-C9-F10 179°  0.00
2          N1-C2-C3-C4 -96°; C2-C3-C4-F5 62°; N1-C2-O8-C9 -138°; C2-O8-C9-F10 43°  9.78
3          N1-C2-C3-C4 0°; C2-C3-C4-F5 180°; N1-C2-O8-C9 -146°; C2-O8-C9-F10 48°   10.90
4          N1-C2-C3-C4 86°; C2-C3-C4-F5 58°; N1-C2-O8-C9 143°; C2-O8-C9-F10 79°    18.94

15
N=C(CC(F)(F)F)OC(F)(F)F conformer 1, 0.00 kJ/mol
N 1.68 -0.11 -0.25
C 0.49 0.26 -0.18
C -0.25 0.85 1.00
C -0.77 -0.22 1.93
F -1.46 0.33 2.93
F -1.58 -1.07 1.31
F 0.23 -0.92 2.46
O -0.38 0.16 -1.24
C 0.06 -0.42 -2.40
F -0.97 -0.39 -3.23
F 0.42 -1.68 -2.23
F 1.05 0.25 -2.96
H 2.16 0.03 0.63
H 0.42 1.49 1.57
H -1.10 1.44 0.65

15
N=C(CC(F)(F)F)OC(F)(F)F conformer 2, 9.78 kJ/mol
N 0.47 -0.40 -2.11
C 0.32 -0.30 -0.87
C -1.02 0.03 -0.28
C -1.18 1.51 -0.00
F -1.12 2.23 -1.12
F -2.37 1.74 0.56
F -0.24 1.98 0.82
O 1.42 -0.37 -0.02
C 1.33 -1.08 1.13
F 0.69 -2.24 0.95
F 2.55 -1.33 1.55
F 0.69 -0.42 2.09
H 1.45 -0.61 -2.34
H -1.20 -0.50 0.65
H -1.78 -0.25 -1.00

15
N=C(CC(F)(F)F)OC(F)(F)F conformer 3, 10.90 kJ/mol
N 0.47 1.83 -0.59
C 0.32 0.59 -0.50
C 0.05 -0.13 0.79
C -0.02 0.77 2.00
F -0.26 0.01 3.08
F 1.12 1.42 2.22
F -1.00 1.67 1.92
O 0.49 -0.22 -1.63
C -0.25 -1.34 -1.81
F -1.55 -1.11 -1.60
F -0.09 -1.74 -3.05
F 0.11 -2.33 -1.00
H 0.66 2.10 -1.56
H 0.84 -0.86 0.97
H -0.89 -0.67 0.74

15
N=C(CC(F)(F)F)OC(F)(F)F conformer 4, 18.94 kJ/mol
N -0.78 -0.58 1.99
C -0.34 -0.46 0.82
C -0.60 0.68 -0.14
C 0.39 1.81 0.07
F 1.65 1.40 -0.08
F 0.16 2.78 -0.81
F 0.27 2.33 1.29
O 0.56 -1.45 0.43
C 0.55 -1.91 -0.84
F 1.16 -1.09 -1.69
F -0.69 -2.10 -1.29
F 1.18 -3.06 -0.85
H -1.37 0.21 2.23
H -1.59 1.08 0.05
H -0.54 0.38 -1.18

N=C(CC(F)(F)F)c1ccc(F)cc1

conformer  shape                                                  relative energy (kJ/mol)
1          N1-C2-C3-C4 -84°; C2-C3-C4-F5 -179°; N1-C2-C8-C9 169°  0.00
2          N1-C2-C3-C4 113°; C2-C3-C4-F5 -53°; N1-C2-C8-C9 141°   1.72
3          N1-C2-C3-C4 -80°; C2-C3-C4-F5 -59°; N1-C2-C8-C9 152°   4.51

N=C(CC(F)(F)F)c1ccc([N+](=O)[O-])cc1

conformer  shape                                                                       relative energy (kJ/mol)
1          N1-C2-C3-C4 83°; C2-C3-C4-F5 -62°; N1-C2-C8-C9 13°; C10-C11-N12-O13 179°    0.00
2          N1-C2-C3-C4 114°; C2-C3-C4-F5 -173°; N1-C2-C8-C9 138°; C10-C11-N12-O13 -2°  2.26
3          N1-C2-C3-C4 78°; C2-C3-C4-F5 58°; N1-C2-C8-C9 31°; C10-C11-N12-O13 -179°    5.60

N=C(CC(F)F)C(=O)O

conformer  shape                                                                                                   relative energy (kJ/mol)
1          N1-C2-C3-C4 113°; C2-C3-C4-F5 -61°; N1-C2-C7-O8 -180°; C2-C7-O9-H14 0°; hydrogen bond O9-H···N1 2.00 Å  0.00
2          N1-C2-C3-C4 0°; C2-C3-C4-F5 58°; N1-C2-C7-O8 180°; C2-C7-O9-H14 0°; hydrogen bond O9-H···N1 1.98 Å      2.32
3          N1-C2-C3-C4 81°; C2-C3-C4-F5 179°; N1-C2-C7-O8 -4°; C2-C7-O9-H14 179°                                   8.90
4          N1-C2-C3-C4 118°; C2-C3-C4-F5 -55°; N1-C2-C7-O8 177°; C2-C7-O9-H14 180°                                 8.98
5          N1-C2-C3-C4 110°; C2-C3-C4-F5 -61°; N1-C2-C7-O8 -1°; C2-C7-O9-H14 -179°                                 10.93

14
N=C(CC(F)F)C(=O)O conformer 1, 0.00 kJ/mol
N 0.69 1.33 -1.22
C 0.53 0.35 -0.43
C -0.00 0.38 0.97
C -1.34 -0.30 1.09
F -2.25 0.33 0.29
F -1.78 -0.18 2.37
C 0.93 -1.01 -0.98
O 0.82 -2.01 -0.33
O 1.40 -0.98 -2.22
H 0.40 2.21 -0.81
H 0.69 -0.13 1.63
H -0.12 1.41 1.30
H -1.33 -1.36 0.83
H 1.37 -0.05 -2.50

14
N=C(CC(F)F)C(=O)O conformer 2, 2.32 kJ/mol
N -1.54 -0.24 -0.32
C -0.31 0.01 -0.53
C 0.84 0.10 0.43
C 0.49 -0.15 1.87
F -0.05 -1.39 2.02
F -0.44 0.74 2.30
C 0.05 0.26 -1.98
O 1.18 0.51 -2.32
O -0.97 0.18 -2.82
H -1.75 -0.40 0.66
H 1.29 1.09 0.34
H 1.61 -0.60 0.12
H 1.36 -0.09 2.53
H -1.75 -0.03 -2.27

14
N=C(CC(F)F)C(=O)O conformer 3, 8.90 kJ/mol
N 1.98 0.02 -0.12
C 0.76 0.34 -0.12
C -0.22 -0.41 -0.97
C -0.64 -1.69 -0.27
F -1.54 -2.36 -1.03
F -1.25 -1.39 0.91
C 0.28 1.46 0.78
O 1.01 2.03 1.56
O -1.01 1.77 0.61
H 2.48 0.61 0.55
H -1.12 0.17 -1.18
H 0.26 -0.69 -1.90
H 0.20 -2.35 -0.06
H -1.21 2.48 1.23

14
N=C(CC(F)F)C(=O)O conformer 4, 8.98 kJ/mol
N 1.68 0.50 1.03
C 0.78 0.15 0.20
C 0.02 -1.13 0.38
C -1.46 -0.93 0.57
F -1.68 -0.09 1.61
F -2.02 -2.13 0.90
C 0.43 0.95 -1.03
O -0.39 0.60 -1.84
O 1.12 2.10 -1.11
H 2.09 1.39 0.74
H 0.16 -1.78 -0.49
H 0.42 -1.63 1.27
H -1.97 -0.54 -0.30
H 0.83 2.54 -1.92

N=C(CC(F)F)C(F)(F)F

conformer  shape                                                  relative energy (kJ/mol)
1          N1-C2-C3-C4 -119°; C2-C3-C4-F5 174°; N1-C2-C7-F8 113°  0.00
2          N1-C2-C3-C4 -84°; C2-C3-C4-F5 179°; N1-C2-C7-F8 -120°  1.83
3          N1-C2-C3-C4 -115°; C2-C3-C4-F5 47°; N1-C2-C7-F8 102°   5.37
4          N1-C2-C3-C4 116°; C2-C3-C4-F5 -164°; N1-C2-C7-F8 19°   12.74

14
N=C(CC(F)F)C(F)(F)F conformer 1, 0.00 kJ/mol
N 2.00 -0.41 0.39
C 0.85 -0.18 -0.11
C 0.06 1.03 0.31
C -1.27 0.71 0.94
F -1.82 1.87 1.38
F -1.09 -0.08 2.02
C 0.24 -1.08 -1.17
F -0.84 -1.72 -0.69
F 1.09 -2.00 -1.60
F -0.16 -0.36 -2.22
H 2.42 -1.24 -0.01
H -0.12 1.66 -0.56
H 0.66 1.57 1.03
H -1.99 0.23 0.28

14
N=C(CC(F)F)C(F)(F)F conformer 2, 1.83 kJ/mol
N -0.79 -1.12 1.41
C 0.03 -0.42 0.76
C -0.26 0.88 0.04
C -0.82 0.64 -1.34
F -1.08 1.84 -1.93
F -2.01 -0.02 -1.24
C 1.45 -0.92 0.64
F 2.30 -0.04 1.17
F 1.78 -1.04 -0.67
F 1.65 -2.09 1.21
H -1.71 -0.70 1.41
H -1.00 1.45 0.60
H 0.64 1.48 -0.06
H -0.17 0.07 -2.00

14
N=C(CC(F)F)C(F)(F)F conformer 3, 5.37 kJ/mol
N -0.02 0.50 1.98
C 0.03 -0.07 0.85
C 0.99 0.44 -0.20
C 0.35 1.02 -1.43
F -0.64 1.89 -1.09
F -0.21 0.05 -2.20
C -0.83 -1.28 0.52
F -1.88 -0.95 -0.23
F -1.30 -1.85 1.63
F -0.13 -2.20 -0.14
H -0.68 0.04 2.59
H 1.58 1.21 0.28
H 1.65 -0.37 -0.52
H 1.07 1.56 -2.05

14
N=C(CC(F)F)C(F)(F)F conformer 4, 12.74 kJ/mol
N -0.34 -1.73 1.18
C -0.09 -0.57 0.73
C 0.85 -0.24 -0.40
C 0.18 0.37 -1.62
F 1.03 0.28 -2.67
F -0.06 1.69 -1.41
C -0.81 0.59 1.41
F -1.28 0.26 2.60
F -1.83 0.99 0.65
F 0.02 1.63 1.57
H 0.17 -2.44 0.66
H 1.62 0.45 -0.08
H 1.32 -1.17 -0.73
H -0.76 -0.10 -1.90